## Conformers (calculated, gas phase, atoms numbered as in the SMILES, hydrogens last, ±0.1 kcal/mol)

### C#CCCC(=O)/N=C\C#CC

conformer: shape | energy above the lowest (kcal/mol)
- 1: C2-C3-C4-C5 179°; C3-C4-C5-O6 1°; C4-C5-N7-C8 93° | 0.00
- 2: C2-C3-C4-C5 180°; C3-C4-C5-O6 0°; C4-C5-N7-C8 -95° | 0.01
- 3: C2-C3-C4-C5 179°; C3-C4-C5-O6 -1°; C4-C5-N7-C8 95° | 0.01
- 4: C2-C3-C4-C5 -75°; C3-C4-C5-O6 -10°; C4-C5-N7-C8 -95° | 0.33

### O=C(O)CC[C@@H](O)c1ccc(C(F)(F)F)cc1

- 1: O1-C2-O3-H18 0°; O1-C2-C4-C5 4°; C2-C4-C5-C6 71°; C4-C5-C6-O7 62°; C5-C6-O7-H24 -174° | 0.00
- 2: O1-C2-O3-H18 0°; O1-C2-C4-C5 3°; C2-C4-C5-C6 72°; C4-C5-C6-O7 63°; C5-C6-O7-H24 -175° | 0.02
- 3: O1-C2-O3-H18 -1°; O1-C2-C4-C5 -13°; C2-C4-C5-C6 70°; C4-C5-C6-O7 -82°; C5-C6-O7-H24 35°; hydrogen bond O7-H···O1 1.83 Å | 0.07
- 4: O1-C2-O3-H18 0°; O1-C2-C4-C5 -80°; C2-C4-C5-C6 49°; C4-C5-C6-O7 48°; C5-C6-O7-H24 -79°; hydrogen bond O7-H···O1 2.10 Å | 0.53
- 5: O1-C2-O3-H18 1°; O1-C2-C4-C5 12°; C2-C4-C5-C6 -75°; C4-C5-C6-O7 79°; C5-C6-O7-H24 -30°; hydrogen bond O7-H···O1 1.84 Å | 0.65

### CSc1cnc2cc(NN)cc(/N=N/c3cncnn3)c2n1

- 1: C1-S2-C3-C4 180°; C7-C8-N9-N10 21°; C8-N9-N10-H29 37°; C11-C12-N13-N14 23°; N13-N14-C15-C16 -20° | 0.00
- 2: C1-S2-C3-C4 -180°; C7-C8-N9-N10 -157°; C8-N9-N10-H29 35°; C11-C12-N13-N14 -15°; N13-N14-C15-C16 18° | 0.64
- 3: C1-S2-C3-C4 -180°; C7-C8-N9-N10 19°; C8-N9-N10-H29 94°; C11-C12-N13-N14 19°; N13-N14-C15-C16 -17° | 0.87
- 4: C1-S2-C3-C4 -179°; C7-C8-N9-N10 -159°; C8-N9-N10-H29 95°; C11-C12-N13-N14 4°; N13-N14-C15-C16 -7° | 1.47
- 5: C1-S2-C3-C4 180°; C7-C8-N9-N10 19°; C8-N9-N10-H29 94°; C11-C12-N13-N14 -25°; N13-N14-C15-C16 144° | 3.39